Bond lengths and angles, calculated (gas phase, atoms numbered as in the SMILES, hydrogens last)

**NC/C=N\OC(=O)C[SiH3]**

bond,length (Å)
N1-C2,1.458
C2-C3,1.507
C3=N4,1.277
N4-O5,1.417
O5-C6,1.378
C6=O7,1.197
C6-C8,1.491
C8-Si9,1.886
N1-H10,1.011
N1-H11,1.011
C2-H12,1.088
C2-H13,1.089
C3-H14,1.084
C8-H15,1.088
C8-H16,1.086
Si9-H17,1.474
Si9-H18,1.473
Si9-H19,1.473

angle,value (degrees)
N1-C2-C3,114.9
C2-C3-N4,126.6
C3-N4-O5,109.5
N4-O5-C6,114.4
O5-C6-O7,116.3
O5-C6-C8,118.4
O7-C6-C8,125.3
C6-C8-Si9,112.0

**C[C@@]1(C(=O)Nc2cnsc2C(=O)O)CCCNC1**

bond,length (Å)
C1-C2,1.526
C2-C3,1.536
C3=O4,1.217
C3-N5,1.373
N5-C6,1.390
C6:C7,1.430
C7:N8,1.317
N8:S9,1.634
S9:C10,1.708
C10-C11,1.461
C11=O12,1.205
C11-O13,1.352
C2-C14,1.541
C14-C15,1.525
C15-C16,1.520
C16-N17,1.462
N17-C18,1.459
C18-C2,1.532
C10:C6,1.386
C1-H19,1.090
C1-H20,1.086
C1-H21,1.090
N5-H22,1.022
C7-H23,1.076
O13-H24,0.966
C14-H25,1.091
C14-H26,1.095
C15-H27,1.091
C15-H28,1.090
C16-H29,1.100
C16-H30,1.089
N17-H31,1.011
C18-H32,1.100
C18-H33,1.091

angle,value (degrees)
C1-C2-C3,107.5
C1-C2-C14,109.4
C1-C2-C18,108.6
C3-C2-C14,108.3
C3-C2-C18,114.3
C14-C2-C18,108.6
C2-C3-O4,120.6
C2-C3-N5,116.5
O4-C3-N5,122.9
C3-N5-C6,124.1
N5-C6-C7,125.7
N5-C6-C10,125.1
C7-C6-C10,109.2
C6-C7-N8,115.9

**C=C(C)C(=O)CCC(=O)SC**

bond,length (Å)
C1=C2,1.338
C2-C3,1.497
C2-C4,1.490
C4=O5,1.216
C4-C6,1.517
C6-C7,1.517
C7-C8,1.514
C8=O9,1.208
C8-S10,1.765
S10-C11,1.797
C1-H12,1.080
C1-H13,1.081
C3-H14,1.087
C3-H15,1.089
C3-H16,1.089
C6-H17,1.090
C6-H18,1.091
C7-H19,1.092
C7-H20,1.089
C11-H21,1.085
C11-H22,1.086
C11-H23,1.085

angle,value (degrees)
C1-C2-C3,123.2
C1-C2-C4,121.1
C3-C2-C4,115.7
C2-C4-O5,119.8
C2-C4-C6,119.8
O5-C4-C6,120.4
C4-C6-C7,111.2
C6-C7-C8,111.3
C7-C8-O9,123.3
C7-C8-S10,113.8
O9-C8-S10,122.9
C8-S10-C11,98.6

**O/N=C(/N=N/c1ccc2ccccc2c1)n1nccn1**

bond,length (Å)
O1-N2,1.360
N2=C3,1.284
C3-N4,1.404
N4=N5,1.255
N5-C6,1.414
C6:C7,1.420
C7:C8,1.365
C8:C9,1.422
C9:C10,1.414
C10:C11,1.373
C11:C12,1.411
C12:C13,1.372
C13:C14,1.416
C14:C15,1.414
C3-N16,1.417
N16:N17,1.328
N17:C18,1.328
C18:C19,1.401
C19:N20,1.329
C15:C6,1.373
N20:N16,1.337
C14:C9,1.419
O1-H21,0.977
C7-H22,1.079
C8-H23,1.082
C10-H24,1.082
C11-H25,1.081
C12-H26,1.081
C13-H27,1.082
C15-H28,1.082
C18-H29,1.074
C19-H30,1.074

angle,value (degrees)
O1-N2-C3,118.7
N2-C3-N4,114.7
N2-C3-N16,124.8
N4-C3-N16,120.5
C3-N4-N5,113.4
N4-N5-C6,113.8
N5-C6-C7,123.9
N5-C6-C15,115.1
C7-C6-C15,121.0
C6-C7-C8,119.2
C7-C8-C9,121.3
C8-C9-C10,121.9
C8-C9-C14,119.1
C10-C9-C14,119.0

**O/N=C(\N=N\c1ccc2ccccc2c1)n1nccn1**

bond,length (Å)
O1-N2,1.375
N2=C3,1.279
C3-N4,1.403
N4=N5,1.256
N5-C6,1.417
C6:C7,1.413
C7:C8,1.368
C8:C9,1.417
C9:C10,1.416
C10:C11,1.371
C11:C12,1.414
C12:C13,1.369
C13:C14,1.419
C14:C15,1.410
C3-N16,1.414
N16:N17,1.329
N17:C18,1.329
C18:C19,1.401
C19:N20,1.329
C15:C6,1.378
N20:N16,1.329
C14:C9,1.422
O1-H21,0.961
C7-H22,1.081
C8-H23,1.082
C10-H24,1.082
C11-H25,1.081
C12-H26,1.081
C13-H27,1.082
C15-H28,1.081
C18-H29,1.074
C19-H30,1.074

angle,value (degrees)
O1-N2-C3,112.6
N2-C3-N4,123.8
N2-C3-N16,115.6
N4-C3-N16,120.6
C3-N4-N5,112.3
N4-N5-C6,114.2
N5-C6-C7,114.9
N5-C6-C15,124.2
C7-C6-C15,121.0
C6-C7-C8,119.9
C7-C8-C9,120.6
C8-C9-C10,121.9
C8-C9-C14,119.2
C10-C9-C14,118.9

**C#C[C@@H]1[C@@H](F)O[C@@H](C#COCCOC(F)(F)F)N1C#N**

bond,length (Å)
C1#C2,1.203
C2-C3,1.460
C3-C4,1.532
C4-F5,1.378
C4-O6,1.374
O6-C7,1.442
C7-C8,1.447
C8#C9,1.204
C9-O10,1.293
O10-C11,1.451
C11-C12,1.501
C12-O13,1.435
O13-C14,1.338
C14-F15,1.337
C14-F16,1.338
C14-F17,1.320
C7-N18,1.479
N18-C19,1.343
C19#N20,1.161
N18-C3,1.474
C1-H21,1.062
C3-H22,1.087
C4-H23,1.085
C7-H24,1.089
C11-H25,1.089
C11-H26,1.085
C12-H27,1.090
C12-H28,1.089

angle,value (degrees)
C1-C2-C3,178.3
C2-C3-C4,111.7
C2-C3-N18,111.4
C4-C3-N18,100.4
C3-C4-F5,107.7
C3-C4-O6,105.4
F5-C4-O6,110.4
C4-O6-C7,110.4
O6-C7-C8,113.2
O6-C7-N18,105.0
C8-C7-N18,111.8
C7-C8-C9,173.6
C8-C9-O10,178.8
C9-O10-C11,112.9